Relaxed molecules, computed positions (Å). Atoms in no particular order

atom x y z
C1 -0.504 -0.687 -1.212
N2 -1.362 0.486 1.684
C3 -2.126 0.302 0.532
H4 0.095 0.114 -3.250
H5 -1.306 -0.976 -3.218
C6 0.502 -2.021 -2.576
C7 -0.152 -2.202 -1.191
H8 -1.307 1.452 3.525
H9 2.665 1.896 -0.613
H10 0.328 -0.121 -0.798
H11 0.280 -0.043 2.797
O12 2.552 -0.361 1.437
O13 0.854 1.079 1.168
H14 -1.368 2.560 2.144
H15 -2.657 -0.340 -1.332
H16 -3.157 0.596 0.691
H17 1.560 -1.783 -2.482
C18 -0.348 -0.745 -2.751
H19 0.123 -0.869 1.231
H20 -1.061 -2.800 -1.257
H21 2.794 2.737 0.925
C22 -1.727 1.604 2.533
C23 -1.810 -0.219 -0.665
H24 0.380 -2.819 -3.305
H25 -2.811 1.649 2.620
C26 -0.023 0.068 1.758
C27 2.141 0.711 1.069
C28 2.968 1.786 0.428
H29 0.464 -2.570 -0.372
H30 4.016 1.514 0.480

Bonds of each atom but hydrogen, with their lengths:
C1: C7 1.555, H10 1.088, C18 1.548, C23 1.491
N2: C3 1.395, C22 1.450, C26 1.405
C3: N2 1.395, H16 1.084, C23 1.343
C6: C7 1.542, H17 1.089, C18 1.543, H24 1.088
C7: C1 1.555, C6 1.542, H20 1.090, H29 1.089
O12: C27 1.206
O13: C26 1.463, C27 1.342
C18: C1 1.548, H4 1.088, H5 1.091, C6 1.543
C22: N2 1.450, H8 1.088, H14 1.093, H25 1.088
C23: C1 1.491, C3 1.343, H15 1.085
C26: N2 1.405, H11 1.088, O13 1.463, H19 1.085
C27: O12 1.206, O13 1.342, C28 1.500
C28: H9 1.090, H21 1.087, C27 1.500, H30 1.084

Double bonds: C3=C23, O12=C27

C3=C23 Z: N2 and C1 on the same side

SMILES: CC(=O)OCN(C)/C=C\C1CCC1

Atoms in the order of the SMILES: C28, C27, O12, O13, C26, N2, C22, C3, C23, C1, C7, C6, C18

atom x y z
O1 -1.492 -2.033 0.434
C2 -1.881 0.940 -0.566
H3 -0.601 -0.075 2.058
C4 -0.455 -1.432 0.399
H5 0.547 -2.162 -1.377
C6 1.341 -3.096 0.308
C7 1.780 -0.716 -0.233
S8 -0.053 2.570 0.152
H9 -1.245 4.168 -1.247
H10 1.789 0.935 1.212
C11 -1.270 3.148 -0.904
H12 -2.481 0.047 -0.661
H13 2.822 -1.020 -0.262
C14 -2.177 2.175 -1.205
C15 1.379 -0.065 1.095
H16 1.595 -0.026 -1.055
C17 -0.152 -0.092 1.065
H18 -3.022 2.330 -1.858
N19 1.780 -4.011 0.861
H20 1.734 -0.673 1.928
C21 -0.753 0.996 0.208
C22 0.815 -1.905 -0.354

Bonds of each atom but hydrogen, with their lengths:
O1: C4 1.199
C2: H12 1.080, C14 1.422, C21 1.369
C4: O1 1.199, C17 1.527, C22 1.550
C6: N19 1.156, C22 1.461
C7: H13 1.086, C15 1.532, H16 1.089, C22 1.536
S8: C11 1.712, C21 1.724
C11: S8 1.712, H9 1.076, C14 1.364
C14: C2 1.422, C11 1.364, H18 1.079
C15: C7 1.532, H10 1.087, C17 1.532, H20 1.091
C17: H3 1.090, C4 1.527, C15 1.532, C21 1.510
N19: C6 1.156
C21: C2 1.369, S8 1.724, C17 1.510
C22: C4 1.550, H5 1.088, C6 1.461, C7 1.536

Double bond: O1=C4
Triple bond: C6#N19
Aromatic bonds: C2:C14, C2:C21, S8:C11, S8:C21, C11:C14

C17 [C@@H]: H3, C21, C4 clockwise seen from C15

SMILES: N#C[C@@H]1CC[C@@H](c2cccs2)C1=O

Atoms in the order of the SMILES: N19, C6, C22, C7, C15, C17, C21, C2, C14, C11, S8, C4, O1

atom x y z
H1 1.493 2.358 0.027
C2 -1.973 -1.861 1.226
C3 -0.284 0.476 -0.151
H4 -3.184 -1.044 -0.357
H5 -1.132 -1.552 1.844
H6 -1.448 -0.350 -1.595
H7 3.168 -0.076 -0.773
H8 -2.810 -2.104 1.880
H9 3.727 1.262 0.233
C10 2.848 0.690 -0.065
C11 1.804 1.602 -0.688
N12 0.604 0.901 -1.115
H13 -2.655 0.140 0.839
H14 2.439 0.203 0.817
C15 -2.350 -0.741 0.273
H16 -1.692 -2.755 0.673
O17 -0.228 0.841 1.011
H18 2.208 2.115 -1.561
H19 0.715 0.284 -1.903
N20 -1.249 -0.389 -0.612

Bonds of each atom but hydrogen, with their lengths:
C2: H5 1.088, H8 1.090, C15 1.518, H16 1.088
C3: N12 1.378, O17 1.219, N20 1.375
C10: H7 1.091, H9 1.090, C11 1.520, H14 1.087
C11: H1 1.086, C10 1.520, N12 1.454, H18 1.090
N12: C3 1.378, C11 1.454, H19 1.007
C15: C2 1.518, H4 1.088, H13 1.091, N20 1.456
O17: C3 1.219
N20: C3 1.375, H6 1.004, C15 1.456

Double bond: C3=O17

SMILES: CCNC(=O)NCC

Atoms in the order of the SMILES: C10, C11, N12, C3, O17, N20, C15, C2

atom x y z
H1 4.240 -0.461 -0.321
S2 1.961 -1.303 -0.124
C3 -0.627 -1.846 1.876
C4 2.903 0.889 0.788
C5 0.883 -0.269 0.733
H6 3.579 1.696 1.025
C7 -1.318 -0.905 -0.358
H8 -2.950 1.359 -0.433
H9 -1.370 1.946 0.064
H10 -0.311 -0.723 -2.854
O11 -1.265 -2.843 1.653
H12 1.034 1.639 1.719
H13 -1.961 2.301 -1.557
H14 -0.890 -1.778 -0.854
H15 -2.345 -1.168 -0.095
C16 1.530 0.858 1.162
C17 3.272 -0.222 0.087
C18 -0.551 -0.650 0.942
C19 -1.931 1.541 -0.780
C20 -1.306 0.275 -1.287
H21 -0.035 -1.743 2.804
H22 -1.011 0.177 1.495
C23 -0.766 0.193 -2.505
H24 -0.769 1.040 -3.177

Bonds of each atom but hydrogen, with their lengths:
S2: C5 1.722, C17 1.712
C3: O11 1.204, C18 1.519, H21 1.106
C4: H6 1.079, C16 1.423, C17 1.365
C5: S2 1.722, C16 1.368, C18 1.498
C7: H14 1.091, H15 1.092, C18 1.531, C20 1.502
O11: C3 1.204
C16: C4 1.423, C5 1.368, H12 1.080
C17: H1 1.077, S2 1.712, C4 1.365
C18: C3 1.519, C5 1.498, C7 1.531, H22 1.096
C19: H8 1.092, H9 1.091, H13 1.087, C20 1.500
C20: C7 1.502, C19 1.500, C23 1.335
C23: H10 1.081, C20 1.335, H24 1.081

Double bonds: C3=O11, C20=C23
Aromatic bonds: S2:C5, S2:C17, C4:C16, C4:C17, C5:C16

C18 [C@@H]: H22, C3, C5 clockwise seen from C7

SMILES: C=C(C)C[C@@H](C=O)c1cccs1

Atoms in the order of the SMILES: C23, C20, C19, C7, C18, C3, O11, C5, C16, C4, C17, S2

atom x y z
H1 -2.326 -0.711 -0.265
C2 -0.920 2.271 1.745
C3 -0.546 0.326 0.364
C4 0.381 -0.564 -0.334
C5 -2.793 0.960 0.990
H6 1.017 1.579 1.132
O7 3.952 -0.946 -2.319
C8 -1.925 0.107 0.319
H9 -0.526 3.110 2.299
N10 1.092 -2.541 -1.176
H11 -3.857 0.786 0.945
C12 -2.293 2.044 1.703
N13 3.191 -1.891 -2.143
C14 1.607 -0.331 -0.923
H15 -0.655 -2.410 -0.171
O16 3.375 -3.034 -2.518
C17 1.975 -1.588 -1.418
H18 -2.968 2.710 2.221
H19 2.141 0.594 -1.015
N20 0.129 -1.888 -0.519
C21 -0.050 1.416 1.083

Bonds of each atom but hydrogen, with their lengths:
C2: H9 1.080, C12 1.392, C21 1.388
C3: C4 1.462, C8 1.397, C21 1.397
C4: C3 1.462, C14 1.380, N20 1.360
C5: C8 1.390, H11 1.079, C12 1.390
O7: N13 1.226
C8: H1 1.082, C3 1.397, C5 1.390
N10: C17 1.322, N20 1.336
C12: C2 1.392, C5 1.390, H18 1.081
N13: O7 1.226, O16 1.217, C17 1.448
C14: C4 1.380, C17 1.400, H19 1.072
O16: N13 1.217
C17: N10 1.322, N13 1.448, C14 1.400
N20: C4 1.360, N10 1.336, H15 1.004
C21: C2 1.388, C3 1.397, H6 1.080

Double bond: O7=N13
Aromatic bonds: C2:C12, C2:C21, C3:C8, C3:C21, C4:C14, C4:N20, C5:C8, C5:C12, N10:C17, N10:N20, C14:C17

SMILES: O=[N+]([O-])c1cc(-c2ccccc2)[nH]n1

Atoms in the order of the SMILES: O7, N13, O16, C17, C14, C4, C3, C8, C5, C12, C2, C21, N20, N10

atom x y z
C1 -0.469 -0.904 -0.498
C2 1.559 0.712 1.447
C3 0.223 1.485 -0.519
H4 -1.117 -2.934 -1.060
H5 0.010 2.487 -0.875
H6 -1.567 0.783 -1.352
H7 2.333 1.860 -0.076
C8 -1.440 -1.910 -0.920
H9 -0.236 0.072 1.657
H10 2.494 0.709 1.986
C11 -0.658 0.520 -0.825
H12 0.546 -1.221 -0.297
O13 -1.435 -1.461 0.434
H14 -2.299 -1.598 -1.501
C15 1.452 1.334 0.262
O16 0.599 0.068 2.139

Bonds of each atom but hydrogen, with their lengths:
C1: C8 1.460, C11 1.473, H12 1.082, O13 1.453
C2: H10 1.079, C15 1.343, O16 1.347
C3: H5 1.084, C11 1.342, C15 1.464
C8: C1 1.460, H4 1.083, O13 1.427, H14 1.083
C11: C1 1.473, C3 1.342, H6 1.083
O13: C1 1.453, C8 1.427
C15: C2 1.343, C3 1.464, H7 1.080
O16: C2 1.347, H9 0.964

Double bonds: C2=C15, C3=C11

C2=C15 Z: O16 and C3 on the same side
C3=C11 Z: C15 and C1 on the same side

SMILES: O/C=C\C=C/[C@@H]1CO1

Atoms in the order of the SMILES: O16, C2, C15, C3, C11, C1, C8, O13